# Computed electron affinities of radicals (isolated molecules, 298.15 K, machine-learned potential, ±0.018 eV)

radical: anion; electron affinity (eV)
[O]CC#CCO: [O-]CC#CCO; 2.260
[O]CC#CCF: [O-]CC#CCF; 2.279
[O]CC#CCBr: [O-]CC#CCBr; 2.321